## Electron affinities of radicals, computed (isolated molecules, 298.15 K, ±1.8 kJ/mol)

radical: anion | electron affinity (kJ/mol)
[C]#CN(C)C: [C-]#CN(C)C | 185
C#CNC([CH2])=O: C#CNC([CH2-])=O | 194
C#COC([CH2])=O: C#COC([CH2-])=O | 239
C#C[N]C(C)=O: C#C[N-]C(C)=O | 275
[C]#CP(C)C: [C-]#CP(C)C | 280
[C]#CNC(C)=O: [C-]#CNC(C)=O | 282
[C]#COC(C)=O: [C-]#COC(C)=O | 315